Geometry, computed (gas phase, Å, at the energy minimum)

**CC(=O)Nc1nccnc1C(=O)O, C7H7N3O3**

Rotational constants (GHz): 1.185, 0.670, 0.429

20
CC(=O)Nc1nccnc1C(=O)O
C 0.42 2.95 -0.59
C 1.52 1.96 -0.34
O 2.69 2.27 -0.36
N 1.22 0.62 -0.08
C 0.03 -0.05 0.02
N -1.13 0.60 -0.15
C -2.25 -0.10 -0.05
C -2.26 -1.46 0.22
N -1.12 -2.12 0.39
C 0.02 -1.44 0.29
C 1.26 -2.25 0.50
O 2.38 -1.80 0.45
O 1.03 -3.54 0.74
H -0.24 3.01 0.27
H 0.89 3.91 -0.78
H -0.19 2.64 -1.43
H 2.04 0.04 0.07
H -3.17 0.44 -0.19
H -3.18 -2.02 0.30
H 0.06 -3.65 0.73

**O=C(O)[C@@H]1CCC=C[C@H]1CO, C8H12O3**

Rotational constants (GHz): 1.513, 0.997, 0.684

23
O=C(O)[C@@H]1CCC=C[C@H]1CO
O -1.09 -1.85 -1.66
C -1.46 -1.18 -0.72
O -2.71 -1.25 -0.24
C -0.64 -0.14 -0.00
C -0.95 1.23 -0.62
C -0.24 2.33 0.15
C 1.20 1.99 0.38
C 1.68 0.76 0.25
C 0.85 -0.45 -0.09
C 1.24 -1.59 0.85
O 0.43 -2.74 0.70
H -3.17 -1.90 -0.78
H -0.96 -0.13 1.04
H -0.61 1.22 -1.66
H -2.03 1.40 -0.63
H -0.74 2.51 1.10
H -0.31 3.27 -0.41
H 1.87 2.79 0.67
H 2.74 0.58 0.41
H 1.08 -0.77 -1.11
H 2.30 -1.83 0.71
H 1.11 -1.27 1.89
H 0.40 -2.97 -0.23

**C[C@@H](c1csnn1)C1CCCCCC1, C11H18N2S**

Rotational constants (GHz): 0.901, 0.455, 0.389

32
C[C@@H](c1csnn1)C1CCCCCC1
C 0.05 -3.08 -0.60
C -0.19 -1.89 0.32
C 1.06 -1.54 1.09
C 1.15 -1.15 2.40
S 2.76 -0.82 2.76
N 3.27 -1.22 1.20
N 2.28 -1.57 0.46
C -0.76 -0.67 -0.44
C -1.46 0.28 0.53
C -1.95 1.60 -0.07
C -0.91 2.72 -0.01
C 0.30 2.54 -0.92
C 1.04 1.21 -0.77
C 0.27 0.01 -1.36
H -0.87 -3.35 -1.11
H 0.40 -3.94 -0.03
H 0.81 -2.86 -1.35
H -0.94 -2.17 1.06
H 0.35 -1.05 3.11
H -1.54 -1.08 -1.09
H -2.30 -0.26 0.97
H -0.78 0.51 1.37
H -2.27 1.44 -1.10
H -2.83 1.93 0.48
H -1.39 3.67 -0.25
H -0.56 2.80 1.03
H -0.02 2.64 -1.96
H 1.00 3.35 -0.73
H 1.99 1.28 -1.30
H 1.29 1.03 0.28
H 0.99 -0.74 -1.69
H -0.24 0.36 -2.26

**O=C(Br)CC(=O)OC(F)(F)F, C4H2BrF3O3**

Rotational constants (GHz): 2.202, 0.293, 0.284

13
O=C(Br)CC(=O)OC(F)(F)F
O -1.68 -1.58 -0.18
C -0.58 -2.00 -0.26
Br -0.20 -3.79 -0.92
C 0.69 -1.27 0.11
C 0.37 0.12 0.61
O 0.36 0.48 1.74
O 0.09 0.93 -0.48
C -0.30 2.22 -0.23
F -0.54 2.77 -1.41
F 0.65 2.91 0.37
F -1.40 2.27 0.50
H 1.34 -1.24 -0.76
H 1.19 -1.82 0.90

**COCNS(=O)(=O)c1cccc(Br)c1, C8H10BrNO3S**

Rotational constants (GHz): 0.815, 0.254, 0.235

24
COCNS(=O)(=O)c1cccc(Br)c1
C -1.68 0.58 -1.58
O -0.65 1.53 -1.47
C -0.85 2.45 -0.42
N -0.84 1.88 0.91
S 0.53 1.28 1.57
O 1.58 2.15 1.17
O 0.21 1.03 2.94
C 0.82 -0.29 0.81
C 1.58 -0.36 -0.35
C 1.76 -1.60 -0.95
C 1.19 -2.74 -0.41
C 0.44 -2.64 0.75
Br -0.33 -4.19 1.50
C 0.24 -1.42 1.38
H -1.70 -0.10 -0.72
H -1.49 0.00 -2.48
H -2.66 1.07 -1.67
H -1.81 2.95 -0.53
H -0.04 3.16 -0.49
H -1.68 1.45 1.26
H 2.02 0.53 -0.76
H 2.36 -1.68 -1.85
H 1.33 -3.71 -0.88
H -0.32 -1.34 2.30

**N[C@@H]1CCNCN[C@@H](S(=O)(=O)N[C@@]23CC[C@H]2COCOC3)C1, C13H26N4O4S**

Rotational constants (GHz): 0.521, 0.170, 0.156

48
N[C@@H]1CCNCN[C@@H](S(=O)(=O)N[C@@]23CC[C@H]2COCOC3)C1
N -1.79 3.20 -2.97
C -1.05 1.95 -2.78
C -0.84 1.33 -4.15
C 0.00 0.07 -4.21
N -0.58 -1.04 -3.45
C 0.16 -1.39 -2.24
N 0.21 -0.33 -1.26
C -1.06 0.23 -0.84
S -0.67 1.24 0.61
O 0.44 2.06 0.23
O -1.90 1.84 1.05
N -0.24 0.27 1.83
C 0.91 -0.63 1.95
C 2.24 0.02 1.51
C 2.38 0.60 2.94
C 1.45 -0.54 3.40
C 0.41 -0.42 4.49
O -0.74 -1.23 4.20
C -0.51 -2.49 3.64
O -0.60 -2.50 2.23
C 0.55 -2.05 1.54
C -1.87 1.06 -1.84
H -1.92 3.66 -2.07
H -1.26 3.84 -3.54
H -0.07 2.14 -2.32
H -1.83 1.13 -4.58
H -0.37 2.08 -4.80
H 0.10 -0.23 -5.26
H 1.02 0.28 -3.86
H -0.66 -1.87 -4.03
H -0.33 -2.26 -1.80
H 1.21 -1.65 -2.45
H 0.83 0.42 -1.55
H -1.68 -0.58 -0.45
H -1.05 -0.06 2.33
H 2.98 -0.76 1.33
H 2.21 0.71 0.68
H 1.88 1.57 3.01
H 3.37 0.65 3.38
H 2.06 -1.43 3.57
H 0.02 0.60 4.55
H 0.81 -0.70 5.47
H -1.33 -3.13 3.98
H 0.45 -2.90 3.96
H 1.40 -2.70 1.75
H 0.31 -2.10 0.48
H -2.48 0.38 -2.43
H -2.56 1.68 -1.26